Computed deprotonation enthalpies of C#CCC1C2C(Cl)C12 (gas phase, 298.15 K, ±0.02 eV)

| ion formed | atom | deprotonation enthalpy (eV) |
| --- | --- | --- |
| [C-]#CCC1C2C(Cl)C12 | C | 16.118 |